Proton affinities, computed (gas phase, 298.15 K, from a machine-learned potential, ±0.5 kcal/mol)

Cc1cccc(N)c1F:

{"ion_formed": "Cc1cccc([NH3+])c1F", "atom": "N", "proton_affinity_kcal_per_mol": 209.0}

Oc1c(S)cccc1S:

{"ion_formed": "Oc1c(S)cccc1[SH2+]", "atom": "S", "proton_affinity_kcal_per_mol": 192.2}
{"ion_formed": "[OH2+]c1c(S)cccc1S", "atom": "O", "proton_affinity_kcal_per_mol": 183.0}

Brc1cnco1:

{"ion_formed": "Brc1c[nH+]co1", "atom": "N", "proton_affinity_kcal_per_mol": 206.3}

C#Cc1cnco1:

{"ion_formed": "C#Cc1c[nH+]co1", "atom": "N", "proton_affinity_kcal_per_mol": 208.5}

C=CCc1cnco1:

{"ion_formed": "C=CCc1c[nH+]co1", "atom": "N", "proton_affinity_kcal_per_mol": 215.8}

C=Cc1cnco1:

{"ion_formed": "C=Cc1c[nH+]co1", "atom": "N", "proton_affinity_kcal_per_mol": 212.9}

CC(=O)Nc1cnco1:

{"ion_formed": "CC(=[OH+])Nc1cnco1", "atom": "O", "proton_affinity_kcal_per_mol": 204.1}

CC(=O)c1cnco1:

{"ion_formed": "CC(=O)c1c[nH+]co1", "atom": "N", "proton_affinity_kcal_per_mol": 206.0}

CC(C)(C)c1cnco1:

{"ion_formed": "CC(C)(C)c1c[nH+]co1", "atom": "N", "proton_affinity_kcal_per_mol": 217.4}

CC(C)c1cnco1:

{"ion_formed": "CC(C)c1c[nH+]co1", "atom": "N", "proton_affinity_kcal_per_mol": 216.6}

COC(=O)c1cnco1:

{"ion_formed": "COC(=O)c1c[nH+]co1", "atom": "N", "proton_affinity_kcal_per_mol": 207.1}
{"ion_formed": "COC(=[OH+])c1cnco1", "atom": "O", "proton_affinity_kcal_per_mol": 196.7}
{"ion_formed": "C[OH+]C(=O)c1cnco1", "atom": "O", "proton_affinity_kcal_per_mol": 175.3}

CS(=O)(=O)c1cnco1:

{"ion_formed": "CS(=O)(=O)c1c[nH+]co1", "atom": "N", "proton_affinity_kcal_per_mol": 201.6}
{"ion_formed": "CS(=O)(=[OH+])c1cnco1", "atom": "O", "proton_affinity_kcal_per_mol": 187.8}